**Bond dissociation enthalpy by substituent (computed, gas phase, 298.15 K, ±3 kJ/mol)**

substituent: molecule | product | bond dissociation enthalpy (kJ/mol)
formyl: O=CCOc1cccc(C2CC2)c1 | O=C[CH]Oc1cccc(C2CC2)c1 + [H] | 353.2
phenyl: c1ccc(COc2cccc(C3CC3)c2)cc1 | [CH](Oc1cccc(C2CC2)c1)c1ccccc1 + [H] | 356.4
carboxy: O=C(O)COc1cccc(C2CC2)c1 | O=C(O)[CH]Oc1cccc(C2CC2)c1 + [H] | 370.3
methoxycarbonyl: COC(=O)COc1cccc(C2CC2)c1 | COC(=O)[CH]Oc1cccc(C2CC2)c1 + [H] | 374.6
methylthio: CSCOc1cccc(C2CC2)c1 | CS[CH]Oc1cccc(C2CC2)c1 + [H] | 393.3
dimethylamino: CN(C)COc1cccc(C2CC2)c1 | CN(C)[CH]Oc1cccc(C2CC2)c1 + [H] | 393.6
amino: NCOc1cccc(C2CC2)c1 | N[CH]Oc1cccc(C2CC2)c1 + [H] | 399.2
benzyl: c1ccc(CCOc2cccc(C3CC3)c2)cc1 | [CH](Cc1ccccc1)Oc1cccc(C2CC2)c1 + [H] | 404.2
tert-butyl: CC(C)(C)COc1cccc(C2CC2)c1 | CC(C)(C)[CH]Oc1cccc(C2CC2)c1 + [H] | 405.5
hydroxymethyl: OCCOc1cccc(C2CC2)c1 | OC[CH]Oc1cccc(C2CC2)c1 + [H] | 406.3
hydroxy: OCOc1cccc(C2CC2)c1 | O[CH]Oc1cccc(C2CC2)c1 + [H] | 408.7
fluoro: FCOc1cccc(C2CC2)c1 | F[CH]Oc1cccc(C2CC2)c1 + [H] | 417.5

phenyl: CC(=O)CCC(C)c1ccccc1 | C[C](CCC(C)=O)c1ccccc1 + [H] | 369.8
carboxy: CC(=O)CCC(C)C(=O)O | C[C](CCC(C)=O)C(=O)O + [H] | 376.8
methoxycarbonyl: COC(=O)C(C)CCC(C)=O | COC(=O)[C](C)CCC(C)=O + [H] | 380.2
cyano: CC(=O)CCC(C)C#N | C[C](C#N)CCC(C)=O + [H] | 380.5
dimethylamino: CC(=O)CCC(C)N(C)C | C[C](CCC(C)=O)N(C)C + [H] | 382.4
methylthio: CSC(C)CCC(C)=O | CS[C](C)CCC(C)=O + [H] | 392.9
methoxy: COC(C)CCC(C)=O | CO[C](C)CCC(C)=O + [H] | 400.4
benzyl: CC(=O)CCC(C)Cc1ccccc1 | C[C](CCC(C)=O)Cc1ccccc1 + [H] | 403.5
chloro: CC(=O)CCC(C)Cl | C[C](Cl)CCC(C)=O + [H] | 405.6
tert-butyl: CC(=O)CCC(C)C(C)(C)C | C[C](CCC(C)=O)C(C)(C)C + [H] | 405.9
ethyl: CCC(C)CCC(C)=O | CC[C](C)CCC(C)=O + [H] | 406.1
hydroxymethyl: CC(=O)CCC(C)CO | C[C](CO)CCC(C)=O + [H] | 406.3